Distorted molecules, calculated positions (Å) and forces (kJ/mol/Å, ±0.9). Atoms in the order of the SMILES, hydrogens last

FC(F)(F)[SiH2]COc1ccccc1:

Energy above the relaxed shape: 194.2 kJ/mol

atom x y z Fx Fy Fz
F1 -2.263 3.736 -0.942 151.4 -17.1 170.8
C2 -1.370 3.927 0.140 13.3 293.3 -269.3
F3 -1.856 5.050 0.758 48.9 -129.9 -18.3
F4 -0.145 4.409 -0.495 -225.0 -139.8 133.6
Si5 -1.139 2.386 1.253 301.7 49.2 -151.2
C6 -0.365 1.092 0.074 -123.6 207.6 -181.2
O7 -0.141 0.018 0.853 29.4 -346.5 103.7
C8 0.325 -1.128 0.183 -29.1 104.6 290.1
C9 0.683 -1.110 -1.100 119.2 -546.3 142.1
C10 1.183 -2.406 -1.487 123.6 68.3 -577.6
C11 1.368 -3.564 -0.778 -16.1 115.1 -131.3
C12 0.991 -3.395 0.538 224.6 -546.6 18.6
C13 0.541 -2.279 1.003 -265.8 487.0 344.5
H14 -0.165 2.792 2.309 -41.4 -15.8 -20.9
H15 -2.390 2.037 1.658 -223.6 -63.9 91.1
H16 -1.017 0.884 -0.842 33.4 17.0 115.5
H17 0.563 1.436 -0.367 38.8 50.3 -9.3
H18 0.510 -0.406 -1.769 -41.3 295.0 -265.8
H19 1.503 -2.451 -2.672 -81.2 8.7 288.3
H20 1.759 -4.485 -1.256 -33.5 81.3 62.4
H21 1.238 -4.275 1.153 -61.2 65.3 29.4
H22 0.238 -2.131 2.098 57.6 -36.8 -165.2

CC(=O)[C@H]1N[C@@H]1B(O)O:

Energy above the relaxed shape: 759.4 kJ/mol

atom x y z Fx Fy Fz
C1 -1.235 2.090 -0.771 589.0 807.7 186.1
C2 0.050 1.449 -0.876 147.5 -442.5 -260.4
O3 1.182 1.693 -1.352 -269.1 88.7 140.6
C4 -0.277 0.044 -0.498 935.9 -37.1 14.7
N5 0.767 -1.060 -0.932 163.8 128.9 -554.1
C6 0.942 -0.659 0.366 -1233.4 -780.7 -298.1
B7 0.399 -1.829 1.231 110.7 414.5 466.7
O8 -0.198 -2.885 0.918 -122.4 -418.1 -829.4
O9 0.285 -1.745 2.616 243.7 509.0 309.6
H10 -1.344 2.184 0.291 -76.3 7.3 60.3
H11 -0.677 3.405 -1.078 -208.9 -299.6 81.7
H12 -2.077 2.043 -1.282 -322.3 -110.8 -260.5
H13 -1.127 -0.399 -0.378 -503.9 -178.1 69.2
H14 1.623 -0.674 -1.734 -335.1 -80.5 306.9
H15 1.630 -0.191 0.588 1133.1 845.5 370.4
H16 -0.032 -2.856 -0.296 -71.3 -9.4 456.0
H17 0.703 -0.763 3.125 -180.8 -444.7 -259.7

O=C(/C=C(\O)S)CB(O)O:

Energy above the relaxed shape: 102.6 kJ/mol

atom x y z Fx Fy Fz
O1 0.742 0.810 -0.796 447.7 304.6 -281.4
C2 -0.156 0.241 -0.309 -456.9 -302.7 339.3
C3 -0.636 -1.024 -0.842 -200.5 30.0 295.9
C4 -0.031 -1.532 -1.882 70.8 -166.6 -374.0
O5 0.881 -0.951 -2.662 41.2 221.2 211.1
S6 -0.501 -3.041 -2.624 -140.4 -84.4 149.5
C7 -0.789 0.757 0.969 -54.2 -135.1 127.0
B8 0.221 1.253 2.126 -21.5 -22.3 -330.9
O9 -0.118 1.209 3.390 78.2 38.6 290.1
O10 1.355 1.785 1.652 52.0 102.5 571.4
H11 -1.461 -1.607 -0.335 116.3 87.9 -63.6
H12 1.041 -0.077 -2.097 19.7 -113.4 -122.3
H13 0.290 -2.930 -3.628 99.7 22.5 -114.6
H14 -1.360 1.628 0.740 -45.1 80.3 -37.1
H15 -1.522 0.043 1.416 49.2 34.2 -59.6
H16 0.603 1.540 3.992 -117.5 -45.3 -97.2
H17 1.489 1.687 0.786 61.2 -52.2 -503.5